## Isomers of C4H9NO2S2, computed (isolated molecules, 298.15 K, ±0.008 eV)

{"isomer": "CS[C@@H]1N[C@H]1S(C)(=O)=O", "delta_h_relative_to_the_lowest_isomer_listed_ev": 0.000}
{"isomer": "CS[C@@H]1N[C@@H]1S(C)(=O)=O", "delta_h_relative_to_the_lowest_isomer_listed_ev": 0.109}